Enthalpies of homolysis of CP(C)NC(C(=O)O)c1cccs1 (computed, gas phase, 298.15 K, some bonds left out, from a machine-learned potential, ±2 kJ/mol)

| bond | radicals formed | enthalpy of homolysis (kJ/mol) |
| --- | --- | --- |
| C-P | methyl radical ([CH3]) + C[P]NC(C(=O)O)c1cccs1 | 302.2 |
| N-P | C[P]C + [NH]C(C(=O)O)c1cccs1 | 333.4 |
| C-N | CP(C)[NH] + O=C(O)[CH]c1cccs1 | 219.2 |
| C-C | CP(C)N[CH]c1cccs1 + O=[C]O | 294.7 |
| C-O | CP(C)NC([C]=O)c1cccs1 + hydroxyl radical ([OH]) | 456.7 |
| C-C | CP(C)N[CH]C(=O)O + [c]1cccs1 | 358.7 |
| C-H | [CH2]P(C)NC(C(=O)O)c1cccs1 + hydrogen atom ([H]) | 404.7 |
| N-H | CP(C)[N]C(C(=O)O)c1cccs1 + hydrogen atom ([H]) | 377.1 |
| C-H | CP(C)N[C](C(=O)O)c1cccs1 + hydrogen atom ([H]) | 307.3 |
| C-H | CP(C)NC(C(=O)O)c1[c]ccs1 + hydrogen atom ([H]) | 484.1 |
| C-H | CP(C)NC(C(=O)O)c1c[c]cs1 + hydrogen atom ([H]) | 480.8 |
| C-H | CP(C)NC(C(=O)O)c1cc[c]s1 + hydrogen atom ([H]) | 491.6 |